**Interaction energies, computed (gas phase, molecules kept rigid in the shapes that they have in contact, zero with the same shapes far apart, ±0.4 kJ/mol)**

NC=O and OCCO, O···H

distance (Å),energy (kJ/mol)
1.45,-21
1.65,-54
1.85,-62
2.05,-58
2.25,-50
2.55,-38
2.85,-28
3.35,-17
3.85,-11
4.85,-5
5.85,-3
7.85,-1

C=CN(C)CF and CNC, C···C

distance (Å),energy (kJ/mol)
3.16,-11
3.36,-20
3.56,-22
3.76,-21
3.96,-18
4.26,-14
4.56,-10
5.06,-6
5.56,-3
6.56,-1
7.56,0
9.56,0

CO/C=C/CF and O=c1cc[nH]c(=O)[nH]1, O···H

distance (Å),energy (kJ/mol)
1.52,-9
1.72,-29
1.92,-33
2.12,-31
2.32,-27
2.62,-20
2.92,-14
3.42,-8
3.92,-5
4.92,-2
5.92,-1
7.92,0

C=CC[C@@H](C)N and c1ccoc1, N···C

distance (Å),energy (kJ/mol)
2.84,-7
3.04,-15
3.24,-17
3.44,-16
3.64,-14
3.94,-10
4.24,-8
4.74,-4
5.24,-3
6.24,-1
7.24,-1
9.24,0